Isomers of C4H9NO3S (computed, isolated molecules, 298.15 K, from a machine-learned potential, ±1.7 kJ/mol)

| isomer | ΔH relative to the lowest isomer listed (kJ/mol) |
| --- | --- |
| CS(=O)(=O)C1(NO)CC1 | 255 |
| CS(=O)(=O)C/N=C/CO | 105 |
| CO/C=N/CS(C)(=O)=O | 100 |
| C[S@](=O)[C@@H](O)C(=O)CN | 95 |
| NC[C@H](O)C(=O)OCS | 0 |